Computed geometry and vibrations of CN(C)C[C@@H](C#N)N(C)C, C7H15N3 (isolated molecules, Å, at the energy minimum):

25
CN(C)C[C@@H](C#N)N(C)C C7H15N3
H -0.4622 1.9125 -2.8717
H -0.6718 0.2135 1.3084
C 1.0151 -1.2168 2.5756
H -1.5392 2.0156 0.6633
H 0.8267 1.2017 -0.5159
C 2.0761 -1.4831 0.4505
H -1.0487 0.2455 -3.0752
H -2.5311 2.5069 -0.7038
H -0.8221 2.9895 -0.6330
H 0.5616 -2.2166 2.5414
N -1.3608 -2.6403 0.1615
C -1.5349 2.1801 -0.4126
C -1.2224 1.1835 -2.5519
H 0.3780 -0.5658 3.1724
H 1.6478 -2.4770 0.2631
H 1.9837 -1.2931 3.0649
N 1.1993 -0.6398 1.2520
N -1.2043 0.9544 -1.1180
H -2.2002 1.5627 -2.8434
H 0.4475 -0.2392 -1.4716
C -0.0770 -0.3761 0.6102
H 2.2920 -1.0075 -0.5031
C 0.0735 0.4189 -0.6887
H 3.0163 -1.6077 0.9831
C -0.8429 -1.6216 0.3426

Frequencies (harmonic, cm-1): 46, 68, 79, 132, 153, 208, 242, 247, 258, 262, 294, 344, 363, 394, 429, 444, 478, 603, 625, 814, 858, 898, 1044, 1056, 1068, 1071, 1077, 1114, 1123, 1130, 1183, 1194, 1196, 1240, 1306, 1318, 1318, 1340, 1370, 1413, 1447, 1448, 1473, 1476, 1494, 1494, 1500, 1507, 1508, 1511, 1514, 1519, 1524, 2275, 2945, 2949, 2966, 2973, 2977, 3073, 3082, 3084, 3085, 3094, 3100, 3128, 3129, 3131, 3138
Zero-point energy: 582 kJ/mol
Entropy at 298.15 K (vibrations below 60 cm^-1 counted as 60): 449.1 J/(mol K)
Rotational constants (GHz): 2.023, 0.790, 0.723